**Conformers, calculated (gas phase, atoms numbered as in the SMILES, hydrogens last, from a machine-learned potential, ±0.4 kJ/mol)**

**CC(C)CCCc1ccncc1**

| conformer | shape | ΔE (kJ/mol) |
| --- | --- | --- |
| 1 | C1-C2-C4-C5 63°; C2-C4-C5-C6 175°; C4-C5-C6-C7 64°; C5-C6-C7-C8 73° | 0.0 |
| 2 | C1-C2-C4-C5 62°; C2-C4-C5-C6 177°; C4-C5-C6-C7 -65°; C5-C6-C7-C8 107° | 0.2 |
| 3 | C1-C2-C4-C5 179°; C2-C4-C5-C6 60°; C4-C5-C6-C7 61°; C5-C6-C7-C8 69° | 0.4 |
| 4 | C1-C2-C4-C5 59°; C2-C4-C5-C6 172°; C4-C5-C6-C7 177°; C5-C6-C7-C8 79° | 0.5 |
| 5 | C1-C2-C4-C5 179°; C2-C4-C5-C6 -59°; C4-C5-C6-C7 -175°; C5-C6-C7-C8 -86° | 1.2 |

**c1cc(C2CC2)ccc1C1CCC1**

| conformer | shape | ΔE (kJ/mol) |
| --- | --- | --- |
| 1 | C2-C3-C4-C5 -145°; C8-C9-C10-C11 53° | 0.0 |
| 2 | C2-C3-C4-C5 55°; C8-C9-C10-C11 -53° | 3.8 |
| 3 | C2-C3-C4-C5 -35°; C8-C9-C10-C11 -16° | 6.6 |
| 4 | C2-C3-C4-C5 57°; C8-C9-C10-C11 -17° | 10.2 |
| 5 | C2-C3-C4-C5 56°; C8-C9-C10-C11 -142° | 11.6 |

**N#Cc1ccc(C/C(=N\O)C(F)(F)F)cc1**

| conformer | shape | ΔE (kJ/mol) |
| --- | --- | --- |
| 1 | C5-C6-C7-C8 76°; C6-C7-C8-N9 -92°; C8-N9-O10-H21 -177°; C7-C8-C11-F12 -56° | 0.0 |
| 2 | C5-C6-C7-C8 -86°; C6-C7-C8-N9 -81°; C8-N9-O10-H21 -179°; C7-C8-C11-F12 62° | 0.4 |
| 3 | C5-C6-C7-C8 64°; C6-C7-C8-N9 69°; C8-N9-O10-H21 -180°; C7-C8-C11-F12 56° | 1.1 |

**C[C@@H](/C=N/O)[C@@](C)(F)c1ccnnn1**

| conformer | shape | ΔE (kJ/mol) |
| --- | --- | --- |
| 1 | C1-C2-C3-N4 -119°; C3-N4-O5-H20 -179°; C1-C2-C6-C7 180°; C2-C6-C9-C10 -121° | 0.0 |
| 2 | C1-C2-C3-N4 8°; C3-N4-O5-H20 179°; C1-C2-C6-C7 60°; C2-C6-C9-C10 -93° | 4.9 |
| 3 | C1-C2-C3-N4 12°; C3-N4-O5-H20 179°; C1-C2-C6-C7 -177°; C2-C6-C9-C10 -118° | 6.0 |
| 4 | C1-C2-C3-N4 -123°; C3-N4-O5-H20 -179°; C1-C2-C6-C7 54°; C2-C6-C9-C10 -101° | 7.0 |

**C[C@@H](/C=N/O)[C@](C)(F)c1ccnnn1**

| conformer | shape | ΔE (kJ/mol) |
| --- | --- | --- |
| 1 | C1-C2-C3-N4 -121°; C3-N4-O5-H20 -179°; C1-C2-C6-C7 -176°; C2-C6-C9-C10 112° | 0.0 |
| 2 | C1-C2-C3-N4 -122°; C3-N4-O5-H20 -180°; C1-C2-C6-C7 53°; C2-C6-C9-C10 109° | 0.1 |
| 3 | C1-C2-C3-N4 2°; C3-N4-O5-H20 180°; C1-C2-C6-C7 -62°; C2-C6-C9-C10 92° | 4.9 |
| 4 | C1-C2-C3-N4 2°; C3-N4-O5-H20 -177°; C1-C2-C6-C7 174°; C2-C6-C9-C10 101° | 5.2 |

**C[C@@H](/C=N\O)[C@@](C)(F)c1ccnnn1**

| conformer | shape | ΔE (kJ/mol) |
| --- | --- | --- |
| 1 | C1-C2-C3-N4 -134°; C3-N4-O5-H20 178°; C1-C2-C6-C7 180°; C2-C6-C9-C10 -120° | 0.0 |
| 2 | C1-C2-C3-N4 -138°; C3-N4-O5-H20 -179°; C1-C2-C6-C7 -58°; C2-C6-C9-C10 -89° | 6.2 |
| 3 | C1-C2-C3-N4 42°; C3-N4-O5-H20 -179°; C1-C2-C6-C7 55°; C2-C6-C9-C10 -96° | 12.2 |